Computed bond lengths and angles (isolated molecules, atoms numbered as in the SMILES, hydrogens last)

**CP(C)/C(C[S@@](C)=O)=N\O**

bond	length (Å)
C1-P2	1.838
P2-C3	1.836
P2-C4	1.843
C4-C5	1.499
C5-S6	1.830
S6-C7	1.790
S6=O8	1.485
C4=N9	1.286
N9-O10	1.401

angle	value (degrees)
C1-P2-C3	99.4
C1-P2-C4	99.6
C3-P2-C4	101.3
P2-C4-C5	124.3
P2-C4-N9	122.1
C5-C4-N9	113.4
C4-C5-S6	114.3
C5-S6-C7	97.8
C5-S6-O8	108.1
C7-S6-O8	106.3
C4-N9-O10	111.4

**CP(C)/C(Cc1ccncc1)=N/O**

bond	length (Å)
C1-P2	1.840
P2-C3	1.828
P2-C4	1.828
C4-C5	1.508
C5-C6	1.510
C6:C7	1.392
C7:C8	1.389
C8:N9	1.336
N9:C10	1.335
C10:C11	1.389
C4=N12	1.280
N12-O13	1.414
C11:C6	1.391

angle	value (degrees)
C1-P2-C3	100.2
C1-P2-C4	99.3
C3-P2-C4	101.1
P2-C4-C5	118.0
P2-C4-N12	117.4
C5-C4-N12	124.4
C4-C5-C6	113.2
C5-C6-C7	122.2
C5-C6-C11	120.6
C7-C6-C11	117.2
C6-C7-C8	119.0
C7-C8-N9	124.1
C8-N9-C10	116.4
N9-C10-C11	123.8

**CP(C)C/C(=N/O)[Si](C)(C)C**

bond	length (Å)
C1-P2	1.834
P2-C3	1.836
P2-C4	1.856
C4-C5	1.503
C5=N6	1.283
N6-O7	1.415
C5-Si8	1.907
Si8-C9	1.864
Si8-C10	1.868
Si8-C11	1.863

angle	value (degrees)
C1-P2-C3	99.6
C1-P2-C4	98.9
C3-P2-C4	98.3
P2-C4-C5	110.5
C4-C5-N6	114.0
C4-C5-Si8	121.5
N6-C5-Si8	124.5
C5-N6-O7	111.2
C5-Si8-C9	110.3
C5-Si8-C10	107.1
C5-Si8-C11	108.8
C9-Si8-C10	108.8
C9-Si8-C11	111.7
C10-Si8-C11	110.1

**CP(C)C/C(=N\O)[Si](C)(C)C**

bond	length (Å)
C1-P2	1.834
P2-C3	1.836
P2-C4	1.856
C4-C5	1.501
C5=N6	1.283
N6-O7	1.417
C5-Si8	1.895
Si8-C9	1.867
Si8-C10	1.862
Si8-C11	1.865

angle	value (degrees)
C1-P2-C3	99.6
C1-P2-C4	99.3
C3-P2-C4	98.2
P2-C4-C5	110.3
C4-C5-N6	124.2
C4-C5-Si8	122.7
N6-C5-Si8	113.0
C5-N6-O7	112.9
C5-Si8-C9	107.5
C5-Si8-C10	108.8
C5-Si8-C11	108.6
C9-Si8-C10	110.9
C9-Si8-C11	110.3
C10-Si8-C11	110.7

**CP(C)C/C(=N/O)c1ccc(Cl)cc1**

bond	length (Å)
C1-P2	1.832
P2-C3	1.836
P2-C4	1.860
C4-C5	1.503
C5=N6	1.284
N6-O7	1.403
C5-C8	1.483
C8:C9	1.397
C9:C10	1.387
C10:C11	1.389
C11-Cl12	1.731
C11:C13	1.387
C13:C14	1.390
C14:C8	1.397

angle	value (degrees)
C1-P2-C3	99.5
C1-P2-C4	99.2
C3-P2-C4	97.7
P2-C4-C5	113.4
C4-C5-N6	114.5
C4-C5-C8	119.6
N6-C5-C8	125.9
C5-N6-O7	113.1
C5-C8-C9	121.0
C5-C8-C14	120.1
C9-C8-C14	118.9
C8-C9-C10	120.7
C9-C10-C11	119.3
C10-C11-Cl12	119.4